**Conformers (computed, gas phase, atoms numbered as in the SMILES, hydrogens last, ±0.1 kcal/mol)**

C=C(OC(F)(F)F)c1ccncc1

conformer: shape, energy above the lowest (kcal/mol)
1: C1-C2-O3-C4 6°; C2-O3-C4-F5 177°; C1-C2-C8-C9 23°, 0.00
2: C1-C2-O3-C4 -85°; C2-O3-C4-F5 -173°; C1-C2-C8-C9 -163°, 0.43

19
C=C(OC(F)(F)F)c1ccncc1 conformer 1, 0.00 kcal/mol
C -0.37 -1.57 1.35
C -0.44 -0.41 0.70
O -1.27 0.65 1.05
C -2.01 0.60 2.18
F -2.64 1.75 2.28
F -2.91 -0.38 2.16
F -1.26 0.44 3.27
C 0.36 -0.05 -0.48
C 0.93 -1.02 -1.30
C 1.69 -0.63 -2.39
N 1.93 0.65 -2.71
C 1.38 1.57 -1.92
C 0.59 1.28 -0.81
H 0.34 -2.31 1.00
H -0.97 -1.81 2.21
H 0.75 -2.07 -1.12
H 2.14 -1.37 -3.04
H 1.57 2.60 -2.19
H 0.17 2.08 -0.22

19
C=C(OC(F)(F)F)c1ccncc1 conformer 2, 0.43 kcal/mol
C 0.69 0.32 -2.21
C 0.05 0.49 -1.06
O -0.60 1.71 -0.82
C 0.17 2.70 -0.32
F -0.63 3.72 -0.03
F 1.09 3.13 -1.19
F 0.82 2.34 0.78
C -0.14 -0.51 0.00
C -1.10 -0.33 0.99
C -1.27 -1.31 1.96
N -0.56 -2.44 2.00
C 0.37 -2.60 1.06
C 0.62 -1.68 0.05
H 1.15 -0.63 -2.45
H 0.75 1.12 -2.93
H -1.72 0.56 1.01
H -2.02 -1.19 2.73
H 0.95 -3.51 1.11
H 1.40 -1.87 -0.67

O=C(CC(F)F)C(=O)C[N+](=O)[O-]

1: O1-C2-C3-C4 -13°; C2-C3-C4-F5 -70°; O1-C2-C7-O8 156°; C2-C7-C9-N10 -59°; C7-C9-N10-O11 164°, 0.00
2: O1-C2-C3-C4 -9°; C2-C3-C4-F5 -72°; O1-C2-C7-O8 -156°; C2-C7-C9-N10 62°; C7-C9-N10-O11 -167°, 0.56
3: O1-C2-C3-C4 110°; C2-C3-C4-F5 -170°; O1-C2-C7-O8 -161°; C2-C7-C9-N10 62°; C7-C9-N10-O11 17°, 0.81
4: O1-C2-C3-C4 120°; C2-C3-C4-F5 -168°; O1-C2-C7-O8 175°; C2-C7-C9-N10 179°; C7-C9-N10-O11 90°, 1.09

17
O=C(CC(F)F)C(=O)C[N+](=O)[O-] conformer 1, 0.00 kcal/mol
O -1.33 0.45 0.08
C -0.18 0.28 -0.24
C 0.87 1.35 -0.27
C 0.27 2.73 -0.18
F -0.39 3.01 -1.34
F 1.27 3.64 -0.06
C 0.26 -1.13 -0.64
O 1.22 -1.31 -1.35
C -0.63 -2.26 -0.16
N -0.69 -2.22 1.33
O -1.58 -2.85 1.87
O 0.18 -1.58 1.90
H 1.46 1.26 -1.18
H 1.54 1.18 0.57
H -0.42 2.85 0.64
H -0.20 -3.22 -0.44
H -1.65 -2.17 -0.53

17
O=C(CC(F)F)C(=O)C[N+](=O)[O-] conformer 2, 0.56 kcal/mol
O -0.38 1.32 -0.46
C 0.26 0.42 0.04
C 1.61 -0.03 -0.43
C 2.01 0.62 -1.73
F 1.27 0.10 -2.74
F 3.31 0.32 -1.99
C -0.29 -0.27 1.29
O 0.44 -0.85 2.05
C -1.78 -0.11 1.54
N -2.53 -0.70 0.39
O -3.71 -0.44 0.31
O -1.90 -1.43 -0.36
H 2.34 0.20 0.34
H 1.62 -1.12 -0.55
H 1.89 1.70 -1.74
H -2.07 -0.65 2.43
H -2.07 0.94 1.60

17
O=C(CC(F)F)C(=O)C[N+](=O)[O-] conformer 3, 0.81 kcal/mol
O 1.29 -0.65 0.95
C 0.43 -0.47 0.13
C 0.13 -1.42 -1.01
C -1.18 -2.15 -0.83
F -1.26 -3.13 -1.76
F -1.21 -2.74 0.39
C -0.45 0.77 0.26
O -1.52 0.85 -0.30
C 0.07 1.86 1.18
N 1.38 2.35 0.65
O 1.63 2.08 -0.52
O 2.08 3.00 1.40
H 0.93 -2.16 -1.05
H 0.09 -0.86 -1.94
H -2.06 -1.52 -0.92
H -0.60 2.70 1.18
H 0.25 1.49 2.19

17
O=C(CC(F)F)C(=O)C[N+](=O)[O-] conformer 4, 1.09 kcal/mol
O 1.23 0.97 -1.38
C 0.41 0.18 -0.97
C 0.07 -1.11 -1.66
C 0.33 -2.32 -0.79
F 0.26 -3.43 -1.55
F 1.60 -2.24 -0.30
C -0.36 0.52 0.31
O -1.25 -0.18 0.71
C 0.10 1.80 0.99
N -0.74 2.02 2.19
O -0.34 1.52 3.24
O -1.77 2.65 2.04
H -0.99 -1.11 -1.93
H 0.68 -1.19 -2.56
H -0.35 -2.42 0.05
H -0.02 2.65 0.32
H 1.14 1.70 1.30

N#C[C@@H]1COCC[C@@H]([C@@H](B(O)O)n2ccnc2)C1

1: C7-C8-C9-B10 -57°; C8-C9-B10-O11 -39°; C9-B10-O11-H28 -176°; C9-B10-O12-H29 -3°; C8-C9-N13-C14 -80°, 0.00
2: C7-C8-C9-B10 -175°; C8-C9-B10-O11 37°; C9-B10-O11-H28 176°; C9-B10-O12-H29 0°; C8-C9-N13-C14 117°, 1.69
3: C7-C8-C9-B10 -179°; C8-C9-B10-O11 -61°; C9-B10-O11-H28 -178°; C9-B10-O12-H29 0°; C8-C9-N13-C14 121°, 3.43
4: C7-C8-C9-B10 -178°; C8-C9-B10-O11 -129°; C9-B10-O11-H28 -177°; C9-B10-O12-H29 176°; C8-C9-N13-C14 -61°, 4.64
5: C7-C8-C9-B10 53°; C8-C9-B10-O11 -101°; C9-B10-O11-H28 177°; C9-B10-O12-H29 179°; C8-C9-N13-C14 73°, 5.50

N#C[C@@H]1COCC[C@H]([C@H](B(O)O)n2ccnc2)C1

1: C7-C8-C9-B10 176°; C8-C9-B10-O11 143°; C9-B10-O11-H28 176°; C9-B10-O12-H29 2°; C8-C9-N13-C14 59°, 0.00
2: C7-C8-C9-B10 178°; C8-C9-B10-O11 171°; C9-B10-O11-H28 -180°; C9-B10-O12-H29 -178°; C8-C9-N13-C14 60°, 1.49
3: C7-C8-C9-B10 170°; C8-C9-B10-O11 -16°; C9-B10-O11-H28 2°; C9-B10-O12-H29 2°; C8-C9-N13-C14 70°, 2.32
4: C7-C8-C9-B10 -53°; C8-C9-B10-O11 111°; C9-B10-O11-H28 -179°; C9-B10-O12-H29 -179°; C8-C9-N13-C14 92°, 2.45
5: C7-C8-C9-B10 171°; C8-C9-B10-O11 141°; C9-B10-O11-H28 175°; C9-B10-O12-H29 -177°; C8-C9-N13-C14 66°, 2.75

COc1cccc(N)c1/N=C/c1nn[nH]n1

1: C1-O2-C3-C4 -4°; C6-C7-N8-H23 165°; C7-C9-N10-C11 -164°; N10-C11-C12-N13 -180°, 0.00
2: C1-O2-C3-C4 3°; C6-C7-N8-H23 -166°; C7-C9-N10-C11 169°; N10-C11-C12-N13 -1°, 0.11
3: C1-O2-C3-C4 91°; C6-C7-N8-H23 -162°; C7-C9-N10-C11 142°; N10-C11-C12-N13 0°, 2.69
4: C1-O2-C3-C4 96°; C6-C7-N8-H23 29°; C7-C9-N10-C11 162°; N10-C11-C12-N13 -179°, 3.54

CS[C@@H]1C=C(c2ccccc2)C1

1: C1-S2-C3-C4 45°; C4-C5-C6-C7 -1°, 0.00
2: C1-S2-C3-C4 175°; C4-C5-C6-C7 1°, 0.42